**Conformers of N#Cc1nnsc1S[C@H](OC(F)(F)F)[C@@H]1CCS[C@H]1/C=N/O (computed, gas phase, atoms numbered as in the SMILES, hydrogens last, ±0.1 kcal/mol)**

conformer	shape	relative energy (kcal/mol)
1	S6-C7-S8-C9 105°; C7-S8-C9-O10 -65°; S8-C9-O10-C11 129°; C9-O10-C11-F12 179°; S8-C9-C15-C16 59°; hydrogen bond O22-H···N1 2.19 Å	0.00
2	S6-C7-S8-C9 126°; C7-S8-C9-O10 -89°; S8-C9-O10-C11 105°; C9-O10-C11-F12 175°; S8-C9-C15-C16 -66°	1.82
3	S6-C7-S8-C9 -83°; C7-S8-C9-O10 -71°; S8-C9-O10-C11 131°; C9-O10-C11-F12 58°; S8-C9-C15-C16 51°	2.16
4	S6-C7-S8-C9 -44°; C7-S8-C9-O10 47°; S8-C9-O10-C11 101°; C9-O10-C11-F12 62°; S8-C9-C15-C16 56°	2.19